**Isomers, calculated (isolated molecules, 298.15 K)**

C7H11ClO (±0.4 kcal/mol)

isomer	relative enthalpy (kcal/mol)
C[C@H]1CCC(=O)[C@H](Cl)C1	0.0
CC(=O)C[C@H]1CC[C@@H]1Cl	19.5
CC/C=C/[C@H](C=O)CCl	25.0
Cl[C@H]1C[C@H](C2CC2)CO1	30.5
O[C@H](/C=C/C1CC1)CCl	41.0
C=C(/C=C/COC)CCl	43.9
CO/C(=C/CCl)C1CC1	48.1
C#CC[C@H](CO)CCCl	48.5

C12H15N7O3S (±0.3 kcal/mol)

isomer	relative enthalpy (kcal/mol)
NS(=O)(=O)[C@]1(CN(/C=N/O)c2nnc[nH]2)Cc2cccnc2C1	0.0
NS(=O)(=O)[C@]1(CN(/C=N\O)c2nnc[nH]2)Cc2cccnc2C1	4.6

C6H6N2O2 (±0.5 kcal/mol)

isomer	relative enthalpy (kcal/mol)
Nc1ccncc1C(=O)O	0.0
Nc1cnccc1C(=O)O	4.3
NC(=O)c1ccncc1O	5.7
Cc1cncc([N+](=O)[O-])c1	84.6
Cc1ccncc1[N+](=O)[O-]	85.7
Cc1cnccc1[N+](=O)[O-]	86.3

C9H17N5O4 (±0.3 kcal/mol)

isomer	relative enthalpy (kcal/mol)
CO[C@H]1CCN[C@@H]1CO[C@@H](CO)Nc1nnno1	0.0
CO[C@H]1CCN[C@@H]1CO[C@H](CO)Nc1nnno1	0.4
CO[C@H]1CCN[C@H]1CO[C@H](CO)Nc1nnno1	0.7
CO[C@H]1CCN[C@H]1CO[C@@H](CO)Nc1nnno1	1.1

C8H10N2O2S (±0.6 kcal/mol)

isomer	relative enthalpy (kcal/mol)
NC(=O)CNC(=O)Cc1cccs1	0.0
COc1ccc(NC(=O)NS)cc1	24.3
CS(=O)(=O)c1cnc(C2CC2)nc1	51.2
CS(=O)(=O)c1nccc(C2CC2)n1	53.0
C[S@](=O)[C@H](Cc1ccncc1)N=O	96.3

C12H9N (±0.6 kcal/mol)

isomer	relative enthalpy (kcal/mol)
c1ccc2c(c1)ccc1[nH]ccc12	0.0
c1ccc2c(c1)ccc1cc[nH]c12	0.3
C(#Cc1cc[nH]c1)c1ccccc1	50.3
C(#Cn1cccc1)c1ccccc1	64.8

C14H12ClN (±0.3 kcal/mol)

isomer	relative enthalpy (kcal/mol)
Clc1ccc(C/C=C/c2ccncc2)cc1	0.0
Clc1ccc(C/C=C\c2ccncc2)cc1	1.9

C7H10O2 (±0.19 kcal/mol)

isomer	relative enthalpy (kcal/mol)
C=C/C=C/[C@H](O)OC=C	0.0
C=C/C=C\[C@H](O)OC=C	1.5